Electron affinities of radicals (computed, gas phase, 298.15 K, ±1.9 kJ/mol)

| radical | anion | electron affinity (kJ/mol) |
| --- | --- | --- |
| COC(C)[CH]C#N | COC(C)[CH-]C#N | 176.9 |
| COC(C)[CH]C(=O)O | COC(C)[CH-]C(=O)O | 190.6 |
| COC(C)CC([O])=O | COC(C)CC(=O)[O-] | 337.2 |